Conformers of C=C/C=C(/C(=O)OC(F)(F)F)C1CC1 (computed, isolated molecules, atoms numbered as in the SMILES, hydrogens last, ±0.004 eV):

conformer: shape, relative energy (eV)
1: C1-C2-C3-C4 179°; C3-C4-C5-O6 -171°; C4-C5-O7-C8 -178°; C5-O7-C8-F9 -62°; C3-C4-C12-C13 -122°, 0.000
2: C1-C2-C3-C4 180°; C3-C4-C5-O6 -13°; C4-C5-O7-C8 179°; C5-O7-C8-F9 -180°; C3-C4-C12-C13 120°, 0.008
3: C1-C2-C3-C4 179°; C3-C4-C5-O6 -1°; C4-C5-O7-C8 -180°; C5-O7-C8-F9 -62°; C3-C4-C12-C13 36°, 0.116
4: C1-C2-C3-C4 31°; C3-C4-C5-O6 -11°; C4-C5-O7-C8 180°; C5-O7-C8-F9 -61°; C3-C4-C12-C13 47°, 0.153